Computed conformers of O=C(c1cccc(Cl)c1)c1nnsn1 (gas phase, atoms numbered as in the SMILES, hydrogens last, ±0.1 kcal/mol)

conformer,shape,ΔE (kcal/mol)
1,O1-C2-C3-C4 -12°; O1-C2-C10-N11 144°,0.00
2,O1-C2-C3-C4 166°; O1-C2-C10-N11 -36°,0.09